Conformers, calculated (gas phase, atoms numbered as in the SMILES, hydrogens last, machine-learned potential, ±0.4 kJ/mol):

NC/C=C(/O)CC1CC1:

| conformer | shape | relative energy (kJ/mol) |
| --- | --- | --- |
| 1 | H10-N1-C2-C3 -62°; N1-C2-C3-C4 114°; C3-C4-O5-H15 2°; C3-C4-C6-C7 -107°; C4-C6-C7-C8 156° | 0.00 |
| 2 | H10-N1-C2-C3 178°; N1-C2-C3-C4 118°; C3-C4-O5-H15 -1°; C3-C4-C6-C7 111°; C4-C6-C7-C8 -154° | 0.48 |
| 3 | H10-N1-C2-C3 -63°; N1-C2-C3-C4 120°; C3-C4-O5-H15 -3°; C3-C4-C6-C7 95°; C4-C6-C7-C8 81° | 1.79 |
| 4 | H10-N1-C2-C3 -64°; N1-C2-C3-C4 120°; C3-C4-O5-H15 0°; C3-C4-C6-C7 92°; C4-C6-C7-C8 -41° | 2.67 |
| 5 | H10-N1-C2-C3 64°; N1-C2-C3-C4 108°; C3-C4-O5-H15 3°; C3-C4-C6-C7 -93°; C4-C6-C7-C8 -150° | 3.30 |

NC/C=C(\O)CC1CC1:

| conformer | shape | relative energy (kJ/mol) |
| --- | --- | --- |
| 1 | H10-N1-C2-C3 68°; N1-C2-C3-C4 38°; C3-C4-O5-H15 -13°; C3-C4-C6-C7 -6°; C4-C6-C7-C8 154°; hydrogen bond O5-H···N1 1.85 Å | 0.00 |
| 2 | H10-N1-C2-C3 68°; N1-C2-C3-C4 38°; C3-C4-O5-H15 -12°; C3-C4-C6-C7 4°; C4-C6-C7-C8 -83°; hydrogen bond O5-H···N1 1.85 Å | 0.15 |
| 3 | H10-N1-C2-C3 68°; N1-C2-C3-C4 37°; C3-C4-O5-H15 -12°; C3-C4-C6-C7 -113°; C4-C6-C7-C8 -84°; hydrogen bond O5-H···N1 1.85 Å | 1.92 |
| 4 | H10-N1-C2-C3 -174°; N1-C2-C3-C4 37°; C3-C4-O5-H15 -12°; C3-C4-C6-C7 98°; C4-C6-C7-C8 28°; hydrogen bond O5-H···N1 1.85 Å | 4.23 |
| 5 | H10-N1-C2-C3 -63°; N1-C2-C3-C4 123°; C3-C4-O5-H15 -165°; C3-C4-C6-C7 129°; C4-C6-C7-C8 159° | 21.29 |